Calculated conformers (gas phase, atoms numbered as in the SMILES, hydrogens last, from a machine-learned potential, ±0.004 eV):

**CC(C)(C)CNC(=O)[C@@H](N)[N+](=O)[O-]**

{"conformer": "1", "shape": "C1-C2-C5-N6 -180°; C2-C5-N6-C7 -98°; C5-N6-C7-O8 -8°; N6-C7-C9-N10 161°; C7-C9-N10-H27 163°", "delta_e_ev": 0.000}
{"conformer": "2", "shape": "C1-C2-C5-N6 179°; C2-C5-N6-C7 105°; C5-N6-C7-O8 -6°; N6-C7-C9-N10 162°; C7-C9-N10-H27 163°", "delta_e_ev": 0.033}
{"conformer": "3", "shape": "C1-C2-C5-N6 -61°; C2-C5-N6-C7 99°; C5-N6-C7-O8 1°; N6-C7-C9-N10 23°; C7-C9-N10-H27 72°", "delta_e_ev": 0.069}
{"conformer": "4", "shape": "C1-C2-C5-N6 60°; C2-C5-N6-C7 -101°; C5-N6-C7-O8 0°; N6-C7-C9-N10 26°; C7-C9-N10-H27 -168°", "delta_e_ev": 0.080}

**CC(C)(C)CNC(=O)[C@@H](N)[Si](C)(C)C**

{"conformer": "1", "shape": "C1-C2-C5-N6 61°; C2-C5-N6-C7 -105°; C5-N6-C7-O8 3°; N6-C7-C9-N10 -16°; C7-C9-N10-H28 -81°; hydrogen bond N6-H···N10 2.15 Å", "delta_e_ev": 0.000}
{"conformer": "2", "shape": "C1-C2-C5-N6 58°; C2-C5-N6-C7 101°; C5-N6-C7-O8 -5°; N6-C7-C9-N10 -21°; C7-C9-N10-H28 162°", "delta_e_ev": 0.003}
{"conformer": "3", "shape": "C1-C2-C5-N6 -60°; C2-C5-N6-C7 106°; C5-N6-C7-O8 -4°; N6-C7-C9-N10 6°; C7-C9-N10-H28 98°; hydrogen bond N6-H···N10 2.11 Å", "delta_e_ev": 0.040}
{"conformer": "4", "shape": "C1-C2-C5-N6 -180°; C2-C5-N6-C7 -100°; C5-N6-C7-O8 -1°; N6-C7-C9-N10 3°; C7-C9-N10-H28 -145°; hydrogen bond N6-H···N10 2.12 Å", "delta_e_ev": 0.049}

**CC(C)(C)CNC(=O)CN**

{"conformer": "1", "shape": "C1-C2-C5-N6 179°; C2-C5-N6-C7 -101°; C5-N6-C7-O8 -1°; N6-C7-C9-N10 13°; C7-C9-N10-H25 -154°; hydrogen bond N6-H···N10 2.16 Å", "delta_e_ev": 0.000}
{"conformer": "2", "shape": "C1-C2-C5-N6 -180°; C2-C5-N6-C7 105°; C5-N6-C7-O8 -1°; N6-C7-C9-N10 15°; C7-C9-N10-H25 -155°; hydrogen bond N6-H···N10 2.16 Å", "delta_e_ev": 0.003}
{"conformer": "3", "shape": "C1-C2-C5-N6 61°; C2-C5-N6-C7 101°; C5-N6-C7-O8 0°; N6-C7-C9-N10 177°; C7-C9-N10-H25 -58°", "delta_e_ev": 0.089}
{"conformer": "4", "shape": "C1-C2-C5-N6 -60°; C2-C5-N6-C7 102°; C5-N6-C7-O8 2°; N6-C7-C9-N10 -151°; C7-C9-N10-H25 -151°", "delta_e_ev": 0.116}

**CC(C)[C@@H](N)C(=O)NCF**

{"conformer": "1", "shape": "C1-C2-C4-N5 63°; C2-C4-N5-H19 -78°; C2-C4-C6-O7 38°; C4-C6-N8-C9 177°; C6-N8-C9-F10 -93°; hydrogen bond N8-H···N5 2.12 Å", "delta_e_ev": 0.000}
{"conformer": "2", "shape": "C1-C2-C4-N5 169°; C2-C4-N5-H19 -160°; C2-C4-C6-O7 77°; C4-C6-N8-C9 170°; C6-N8-C9-F10 -89°", "delta_e_ev": 0.022}
{"conformer": "3", "shape": "C1-C2-C4-N5 -176°; C2-C4-N5-H19 -171°; C2-C4-C6-O7 92°; C4-C6-N8-C9 -175°; C6-N8-C9-F10 89°", "delta_e_ev": 0.040}
{"conformer": "4", "shape": "C1-C2-C4-N5 160°; C2-C4-N5-H19 42°; C2-C4-C6-O7 40°; C4-C6-N8-C9 177°; C6-N8-C9-F10 -94°; hydrogen bond N8-H···N5 2.10 Å", "delta_e_ev": 0.070}